Bond strengths of CCN(CC#C[Si](C)(C)C)C1C(CCO)CCCNC1P(C)C, computed (isolated molecules, 298.15 K, machine-learned potential, ±0.8 kcal/mol)

bond: radicals formed, bond dissociation enthalpy (kcal/mol)
C-Si: [C]#CCN(CC)C1C(CCO)CCCNC1P(C)C + C[Si](C)C, 133.5
C-C: [CH2]N(CC)C1C(CCO)CCCNC1P(C)C + [C]#C[Si](C)(C)C, 113.5
O-H: CCN(CC#C[Si](C)(C)C)C1C(CC[O])CCCNC1P(C)C + [H], 103.4
C-H: [CH2][Si](C)(C)C#CCN(CC)C1C(CCO)CCCNC1P(C)C + [H], 101.8
C-H: [CH2]CN(CC#C[Si](C)(C)C)C1C(CCO)CCCNC1P(C)C + [H], 101.3
C-H: CCN(CC#C[Si](C)(C)C)C1C(CCO)C[CH]CNC1P(C)C + [H], 99.1
C-H: [CH2]P(C)C1NCCCC(CCO)C1N(CC)CC#C[Si](C)(C)C + [H], 98.5
C-H: CCN(CC#C[Si](C)(C)C)C1C(C[CH]O)CCCNC1P(C)C + [H], 96.7
C-H: CCN(CC#C[Si](C)(C)C)C1[C](CCO)CCCNC1P(C)C + [H], 96.6
C-H: CCN(CC#C[Si](C)(C)C)C1C([CH]CO)CCCNC1P(C)C + [H], 96.0
C-H: CCN(CC#C[Si](C)(C)C)C1C(CCO)CC[CH]NC1P(C)C + [H], 94.4
C-H: CCN(CC#C[Si](C)(C)C)[C]1C(CCO)CCCNC1P(C)C + [H], 94.3
C-H: CCN(CC#C[Si](C)(C)C)C1C(CCO)[CH]CCNC1P(C)C + [H], 93.9
N-H: CCN(CC#C[Si](C)(C)C)C1C(CCO)CCC[N]C1P(C)C + [H], 92.9
C-O: [CH2]CC1CCCNC(P(C)C)C1N(CC)CC#C[Si](C)(C)C + [OH], 92.4
C-Si: CCN(CC#C[Si](C)C)C1C(CCO)CCCNC1P(C)C + [CH3], 92.0
C-H: C[CH]N(CC#C[Si](C)(C)C)C1C(CCO)CCCNC1P(C)C + [H], 88.9
C-H: CCN(CC#C[Si](C)(C)C)C1[C](P(C)C)NCCCC1CCO + [H], 88.2
C-C: CCN(CC#C[Si](C)(C)C)C1[CH]CCCNC1P(C)C + [CH2]CO, 84.3
C-C: [CH2]C1CCCNC(P(C)C)C1N(CC)CC#C[Si](C)(C)C + [CH2]O, 84.3
C-C: [CH3] + [CH2]N(CC#C[Si](C)(C)C)C1C(CCO)CCCNC1P(C)C, 79.0
C-H: CCN([CH]C#C[Si](C)(C)C)C1C(CCO)CCCNC1P(C)C + [H], 77.6
C-N: CC[N]CC#C[Si](C)(C)C + CP(C)C1[CH]C(CCO)CCCN1, 74.4
C-P: CCN(CC#C[Si](C)(C)C)C1C(CCO)CCCNC1[P]C + [CH3], 74.0
C-N: [CH2]C + CP(C)C1NCCCC(CCO)C1[N]CC#C[Si](C)(C)C, 73.8
C-P: CCN(CC#C[Si](C)(C)C)C1[CH]NCCCC1CCO + C[P]C, 64.7
C-N: CC[N]C1C(CCO)CCCNC1P(C)C + [CH2]C#C[Si](C)(C)C, 64.6